Calculated conformers (isolated molecules, atoms numbered as in the SMILES, hydrogens last, ±0.4 kJ/mol)

C(=C/N1CCCC1)/[C@@H]1C[C@@H]2CNCN[C@H]2CC[C@H]2CNCC[C@@H]21

conformer  shape                                ΔE (kJ/mol)
1          C1-C2-N3-C4 171°; C2-C1-C8-C9 -129°  0.0
2          C1-C2-N3-C4 -39°; C2-C1-C8-C9 -84°   2.4
3          C1-C2-N3-C4 176°; C2-C1-C8-C9 -131°  7.0
4          C1-C2-N3-C4 24°; C2-C1-C8-C9 -154°   9.7
5          C1-C2-N3-C4 -26°; C2-C1-C8-C9 -100°  11.0

C(=C/N1CCCC1)/[C@@H]1C[C@@H]2CNCN[C@H]2CC[C@H]2CNCC[C@H]21

conformer  shape                                                                                                                     ΔE (kJ/mol)
1          C1-C2-N3-C4 179°; C2-C1-C8-C9 -167°; C9 on C10 equatorial; C16 on C15 equatorial; C17 on C18 axial; C8 on C23 equatorial  0.0
2          C1-C2-N3-C4 180°; C2-C1-C8-C9 -117°; C9 on C10 equatorial; C16 on C15 equatorial; C17 on C18 axial; C8 on C23 equatorial  2.2
3          C1-C2-N3-C4 -40°; C2-C1-C8-C9 -107°; C9 on C10 equatorial; C16 on C15 equatorial; C17 on C18 axial; C8 on C23 equatorial  4.8
4          C1-C2-N3-C4 178°; C2-C1-C8-C9 -92°; C9 on C10 equatorial; C16 on C15 equatorial; C17 on C18 axial; C8 on C23 equatorial   5.6

C(=C/N1CCCC[C@@H]1OC[C@@]12CCCC[C@H]1CCC2)/c1cc[nH]n1

conformer  shape                                                                                                                                                               ΔE (kJ/mol)
1          C1-C2-N3-C4 169°; C7-C8-O9-C10 74°; C8-O9-C10-C11 154°; O9-C10-C11-C12 56°; C2-C1-C20-C21 -166°; C10 on C11 axial; C19 on C11 equatorial; C17 on C16 equatorial     0.0
2          C1-C2-N3-C4 168°; C7-C8-O9-C10 175°; C8-O9-C10-C11 -159°; O9-C10-C11-C12 -68°; C2-C1-C20-C21 -164°; C10 on C11 axial; C19 on C11 equatorial; C17 on C16 equatorial  2.5
3          C1-C2-N3-C4 176°; C7-C8-O9-C10 76°; C8-O9-C10-C11 172°; O9-C10-C11-C12 59°; C2-C1-C20-C21 -168°; C10 on C11 axial; C19 on C11 equatorial; C17 on C16 equatorial     17.0
4          C1-C2-N3-C4 56°; C7-C8-O9-C10 -59°; C8-O9-C10-C11 -152°; O9-C10-C11-C12 176°; C2-C1-C20-C21 17°; C10 on C11 axial; C19 on C11 equatorial; C17 on C16 equatorial     23.9
5          C1-C2-N3-C4 53°; C7-C8-O9-C10 86°; C8-O9-C10-C11 179°; O9-C10-C11-C12 175°; C2-C1-C20-C21 21°; C10 on C11 axial; C19 on C11 equatorial; C17 on C16 equatorial       29.7

C(=C\N1CCCC[C@@H]1OC[C@@]12CCCC[C@H]1CCC2)/c1cc[nH]n1

conformer  shape                                                                                                                                                              ΔE (kJ/mol)
1          C1-C2-N3-C4 -17°; C7-C8-O9-C10 168°; C8-O9-C10-C11 -177°; O9-C10-C11-C12 171°; C2-C1-C20-C21 5°; C10 on C11 axial; C19 on C11 equatorial; C17 on C16 equatorial    0.0
2          C1-C2-N3-C4 11°; C7-C8-O9-C10 172°; C8-O9-C10-C11 172°; O9-C10-C11-C12 61°; C2-C1-C20-C21 -4°; C10 on C11 axial; C19 on C11 equatorial; C17 on C16 equatorial      6.7
3          C1-C2-N3-C4 149°; C7-C8-O9-C10 179°; C8-O9-C10-C11 -170°; O9-C10-C11-C12 -59°; C2-C1-C20-C21 -1°; C10 on C11 axial; C19 on C11 equatorial; C17 on C16 equatorial   13.4
4          C1-C2-N3-C4 161°; C7-C8-O9-C10 85°; C8-O9-C10-C11 174°; O9-C10-C11-C12 61°; C2-C1-C20-C21 -7°; C10 on C11 axial; C19 on C11 equatorial; C17 on C16 equatorial      13.5
5          C1-C2-N3-C4 -14°; C7-C8-O9-C10 88°; C8-O9-C10-C11 -177°; O9-C10-C11-C12 174°; C2-C1-C20-C21 -178°; C10 on C11 axial; C19 on C11 equatorial; C17 on C16 equatorial  19.0